Proton affinities of COC(=O)Nc1c(Cn2ccnc2N)cc(N)nc1F (computed, isolated molecules, 298.15 K, ±3 kJ/mol):

ion formed: atom | proton affinity (kJ/mol)
- COC(=O)Nc1c(Cn2cc[nH+]c2N)cc(N)nc1F: N | 1023
- COC(=O)Nc1c(Cn2ccnc2[NH3+])cc(N)nc1F: N | 945
- COC(=[OH+])Nc1c(Cn2ccnc2N)cc(N)nc1F: O | 917
- COC(=O)Nc1c(Cn2ccnc2N)cc(N)[nH+]c1F: N | 911
- COC(=O)Nc1c(Cn2ccnc2N)cc([NH3+])nc1F: N | 871